## Calculated proton affinities (gas phase, 298.15 K, ±0.02 eV)

### OCC=COc1ccccc1

ion formed,atom,proton affinity (eV)
OCC=C[OH+]c1ccccc1,O,8.754
[OH2+]CC=COc1ccccc1,O,8.747

### C#CC=CCOO

ion formed,atom,proton affinity (eV)
C#CC=CC[OH+]O,O,8.092
C#CC=CCO[OH2+],O,7.997

### C#CCC=CCOO

ion formed,atom,proton affinity (eV)
C#CCC=CCO[OH2+],O,8.122
C#CCC=CC[OH+]O,O,7.974

### C=CC=CCOO

ion formed,atom,proton affinity (eV)
C=CC=CC[OH+]O,O,8.018
C=CC=CCO[OH2+],O,7.775